Calculated bond lengths and angles (gas phase, atoms numbered as in the SMILES, hydrogens last)

**CC(=O)c1cc(O[C@@H]2C[C@@H](/C=N\O)N[C@@H]2CN)c([N+](=O)[O-])cn1**

| bond | length (Å) |
| --- | --- |
| C1-C2 | 1.500 |
| C2=O3 | 1.213 |
| C2-C4 | 1.508 |
| C4:C5 | 1.389 |
| C5:C6 | 1.393 |
| C6-O7 | 1.333 |
| O7-C8 | 1.442 |
| C8-C9 | 1.517 |
| C9-C10 | 1.558 |
| C10-C11 | 1.500 |
| C11=N12 | 1.275 |
| N12-O13 | 1.409 |
| C10-N14 | 1.475 |
| N14-C15 | 1.462 |
| C15-C16 | 1.513 |
| C16-N17 | 1.462 |
| C6:C18 | 1.400 |
| C18-N19 | 1.459 |
| N19=O20 | 1.222 |
| N19-O21 | 1.224 |
| C18:C22 | 1.385 |
| C22:N23 | 1.329 |
| N23:C4 | 1.339 |
| C15-C8 | 1.531 |
| C1-H24 | 1.085 |
| C1-H25 | 1.089 |
| C1-H26 | 1.089 |
| C5-H27 | 1.077 |
| C8-H28 | 1.086 |
| C9-H29 | 1.086 |
| C9-H30 | 1.090 |
| C10-H31 | 1.090 |
| C11-H32 | 1.082 |
| O13-H33 | 0.959 |
| N14-H34 | 1.014 |
| C15-H35 | 1.097 |
| C16-H36 | 1.094 |
| C16-H37 | 1.092 |
| N17-H38 | 1.011 |
| N17-H39 | 1.012 |
| C22-H40 | 1.082 |

| angle | value (degrees) |
| --- | --- |
| C1-C2-O3 | 122.9 |
| C1-C2-C4 | 117.4 |
| O3-C2-C4 | 119.6 |
| C2-C4-C5 | 118.2 |
| C2-C4-N23 | 116.8 |
| C5-C4-N23 | 125.0 |
| C4-C5-C6 | 118.6 |
| C5-C6-O7 | 126.6 |
| C5-C6-C18 | 116.0 |
| O7-C6-C18 | 117.2 |
| C6-O7-C8 | 121.5 |
| O7-C8-C9 | 105.6 |
| O7-C8-C15 | 108.6 |
| C9-C8-C15 | 101.9 |

**CCc1ncn[nH]1**

| bond | length (Å) |
| --- | --- |
| C1-C2 | 1.525 |
| C2-C3 | 1.489 |
| C3:N4 | 1.321 |
| N4:C5 | 1.361 |
| C5:N6 | 1.319 |
| N6:N7 | 1.354 |
| N7:C3 | 1.345 |
| C1-H8 | 1.087 |
| C1-H9 | 1.089 |
| C1-H10 | 1.088 |
| C2-H11 | 1.090 |
| C2-H12 | 1.091 |
| C5-H13 | 1.075 |
| N7-H14 | 1.003 |

| angle | value (degrees) |
| --- | --- |
| C1-C2-C3 | 111.9 |
| C2-C3-N4 | 126.6 |
| C2-C3-N7 | 124.2 |
| N4-C3-N7 | 109.2 |
| C3-N4-C5 | 103.0 |
| N4-C5-N6 | 115.4 |
| C5-N6-N7 | 101.5 |
| N6-N7-C3 | 111.0 |

**CC(C)(C)c1ncccc1-c1ccc(C#N)cc1**

| bond | length (Å) |
| --- | --- |
| C1-C2 | 1.534 |
| C2-C3 | 1.531 |
| C2-C4 | 1.532 |
| C2-C5 | 1.534 |
| C5:N6 | 1.340 |
| N6:C7 | 1.331 |
| C7:C8 | 1.385 |
| C8:C9 | 1.384 |
| C9:C10 | 1.395 |
| C10-C11 | 1.488 |
| C11:C12 | 1.397 |
| C12:C13 | 1.386 |
| C13:C14 | 1.396 |
| C14-C15 | 1.434 |
| C15#N16 | 1.158 |
| C14:C17 | 1.395 |
| C17:C18 | 1.388 |
| C10:C5 | 1.412 |
| C18:C11 | 1.395 |
| C1-H19 | 1.090 |
| C1-H20 | 1.089 |
| C1-H21 | 1.091 |
| C3-H22 | 1.090 |
| C3-H23 | 1.090 |
| C3-H24 | 1.085 |
| C4-H25 | 1.086 |
| C4-H26 | 1.090 |
| C4-H27 | 1.091 |
| C7-H28 | 1.083 |
| C8-H29 | 1.080 |
| C9-H30 | 1.082 |
| C12-H31 | 1.081 |
| C13-H32 | 1.080 |
| C17-H33 | 1.080 |
| C18-H34 | 1.081 |

| angle | value (degrees) |
| --- | --- |
| C1-C2-C3 | 108.1 |
| C1-C2-C4 | 109.5 |
| C1-C2-C5 | 108.5 |
| C3-C2-C4 | 107.4 |
| C3-C2-C5 | 109.8 |
| C4-C2-C5 | 113.5 |
| C2-C5-N6 | 114.4 |
| C2-C5-C10 | 125.2 |
| N6-C5-C10 | 120.4 |
| C5-N6-C7 | 120.3 |
| N6-C7-C8 | 123.3 |
| C7-C8-C9 | 117.3 |
| C8-C9-C10 | 120.5 |
| C9-C10-C11 | 115.8 |

**CS[C@@H]1CCC[C@H](SC)O1**

| bond | length (Å) |
| --- | --- |
| C1-S2 | 1.800 |
| S2-C3 | 1.791 |
| C3-C4 | 1.519 |
| C4-C5 | 1.525 |
| C5-C6 | 1.526 |
| C6-C7 | 1.519 |
| C7-S8 | 1.792 |
| S8-C9 | 1.800 |
| C7-O10 | 1.423 |
| O10-C3 | 1.423 |
| C1-H11 | 1.086 |
| C1-H12 | 1.087 |
| C1-H13 | 1.088 |
| C3-H14 | 1.099 |
| C4-H15 | 1.092 |
| C4-H16 | 1.090 |
| C5-H17 | 1.094 |
| C5-H18 | 1.090 |
| C6-H19 | 1.090 |
| C6-H20 | 1.092 |
| C7-H21 | 1.099 |
| C9-H22 | 1.086 |
| C9-H23 | 1.088 |
| C9-H24 | 1.087 |

| angle | value (degrees) |
| --- | --- |
| C1-S2-C3 | 99.0 |
| S2-C3-C4 | 110.0 |
| S2-C3-O10 | 109.0 |
| C4-C3-O10 | 110.8 |
| C3-C4-C5 | 109.5 |
| C4-C5-C6 | 110.6 |
| C5-C6-C7 | 109.6 |
| C6-C7-S8 | 110.1 |
| C6-C7-O10 | 110.8 |
| S8-C7-O10 | 108.9 |
| C7-S8-C9 | 98.8 |
| C7-O10-C3 | 111.2 |